Bond dissociation enthalpies (computed, gas phase, 298.15 K, ±0.6 kcal/mol)

CP(C)(=O)c1cccc(-c2cccs2)c1

bond	radicals formed	bond dissociation enthalpy (kcal/mol)
C-C	CP(C)(=O)c1c[c]ccc1 + [c]1cccs1	123.8
C-H	CP(C)(=O)c1cccc(-c2cc[c]s2)c1 + [H]	117.7
C-H	CP(C)(=O)c1cccc(-c2c[c]cs2)c1 + [H]	115.5
C-H	CP(C)(=O)c1cccc(-c2[c]ccs2)c1 + [H]	115.2
C-H	CP(C)(=O)c1c[c]cc(-c2cccs2)c1 + [H]	112.8
C-H	CP(C)(=O)c1cc[c]c(-c2cccs2)c1 + [H]	112.6
C-H	CP(C)(=O)c1[c]ccc(-c2cccs2)c1 + [H]	111.9
C-H	CP(C)(=O)c1[c]c(-c2cccs2)ccc1 + [H]	111.3
C-H	[CH2]P(C)(=O)c1cccc(-c2cccs2)c1 + [H]	102.9
C-P	C[P](C)=O + [c]1cccc(-c2cccs2)c1	97.4
C-P	[CH3] + C[P](=O)c1cccc(-c2cccs2)c1	85.5

CP(C)(=O)c1cccc(B(O)O)c1

bond	radicals formed	bond dissociation enthalpy (kcal/mol)
B-O	CP(C)(=O)c1cccc([B]O)c1 + [OH]	148.9
C-B	CP(C)(=O)c1c[c]ccc1 + O[B]O	118.2
O-H	CP(C)(=O)c1cccc(B([O])O)c1 + [H]	115.8
C-H	CP(C)(=O)c1cc[c]c(B(O)O)c1 + [H]	113.0
C-H	CP(C)(=O)c1c[c]cc(B(O)O)c1 + [H]	112.5
C-H	CP(C)(=O)c1[c]c(B(O)O)ccc1 + [H]	112.3
C-H	CP(C)(=O)c1[c]ccc(B(O)O)c1 + [H]	111.3
C-H	[CH2]P(C)(=O)c1cccc(B(O)O)c1 + [H]	102.9
C-P	C[P](C)=O + OB(O)c1c[c]ccc1	97.8
C-P	[CH3] + C[P](=O)c1cccc(B(O)O)c1	85.6

CP(C)(=O)c1cccc(C#N)c1

bond	radicals formed	bond dissociation enthalpy (kcal/mol)
C-C	CP(C)(=O)c1c[c]ccc1 + [C]#N	133.1
C-H	CP(C)(=O)c1cc[c]c(C#N)c1 + [H]	114.6
C-H	CP(C)(=O)c1c[c]cc(C#N)c1 + [H]	113.4
C-H	CP(C)(=O)c1[c]c(C#N)ccc1 + [H]	113.1
C-H	CP(C)(=O)c1[c]ccc(C#N)c1 + [H]	112.3
C-H	[CH2]P(C)(=O)c1cccc(C#N)c1 + [H]	102.9
C-P	C[P](C)=O + N#Cc1c[c]ccc1	97.2
C-P	[CH3] + C[P](=O)c1cccc(C#N)c1	85.9

CP(C)(=O)c1cccc(C(N)=O)c1

bond	radicals formed	bond dissociation enthalpy (kcal/mol)
C-H	CP(C)(=O)c1c[c]cc(C(N)=O)c1 + [H]	112.9
C-H	CP(C)(=O)c1[c]ccc(C(N)=O)c1 + [H]	111.7
C-H	CP(C)(=O)c1cc[c]c(C(N)=O)c1 + [H]	111.1
N-H	CP(C)(=O)c1cccc(C([NH])=O)c1 + [H]	111.1
C-H	CP(C)(=O)c1[c]c(C(N)=O)ccc1 + [H]	110.8
C-H	[CH2]P(C)(=O)c1cccc(C(N)=O)c1 + [H]	102.9
C-C	CP(C)(=O)c1c[c]ccc1 + N[C]=O	101.2
C-N	CP(C)(=O)c1cccc([C]=O)c1 + [NH2]	98.9
C-P	C[P](C)=O + NC(=O)c1c[c]ccc1	98.0
C-P	[CH3] + C[P](=O)c1cccc(C(N)=O)c1	85.8

CP(C)(=O)c1cccc(C2CC2)c1

bond	radicals formed	bond dissociation enthalpy (kcal/mol)
C-C	CP(C)(=O)c1c[c]ccc1 + [CH]1CC1	113.2
C-H	CP(C)(=O)c1c[c]cc(C2CC2)c1 + [H]	112.5
C-H	CP(C)(=O)c1cc[c]c(C2CC2)c1 + [H]	112.5
C-H	CP(C)(=O)c1[c]ccc(C2CC2)c1 + [H]	111.9
C-H	CP(C)(=O)c1[c]c(C2CC2)ccc1 + [H]	111.2
C-H	CP(C)(=O)c1cccc(C2[CH]C2)c1 + [H]	108.3
C-H	[CH2]P(C)(=O)c1cccc(C2CC2)c1 + [H]	102.8
C-H	CP(C)(=O)c1cccc([C]2CC2)c1 + [H]	98.1
C-P	C[P](C)=O + [c]1cccc(C2CC2)c1	97.6
C-P	[CH3] + C[P](=O)c1cccc(C2CC2)c1	85.4

CP(C)(=O)c1cccc(C2CCC2)c1

bond	radicals formed	bond dissociation enthalpy (kcal/mol)
C-H	CP(C)(=O)c1c[c]cc(C2CCC2)c1 + [H]	112.5
C-H	CP(C)(=O)c1cc[c]c(C2CCC2)c1 + [H]	112.4
C-H	CP(C)(=O)c1[c]ccc(C2CCC2)c1 + [H]	111.7
C-H	CP(C)(=O)c1[c]c(C2CCC2)ccc1 + [H]	111.0
C-C	CP(C)(=O)c1c[c]ccc1 + [CH]1CCC1	104.4
C-H	[CH2]P(C)(=O)c1cccc(C2CCC2)c1 + [H]	102.9
C-H	CP(C)(=O)c1cccc(C2[CH]CC2)c1 + [H]	100.5
C-H	CP(C)(=O)c1cccc(C2C[CH]C2)c1 + [H]	100.3
C-P	C[P](C)=O + [c]1cccc(C2CCC2)c1	97.5
C-H	CP(C)(=O)c1cccc([C]2CCC2)c1 + [H]	86.2
C-P	[CH3] + C[P](=O)c1cccc(C2CCC2)c1	85.4

CP(C)(=O)c1cccc(C=O)c1

bond	radicals formed	bond dissociation enthalpy (kcal/mol)
C-H	CP(C)(=O)c1cc[c]c(C=O)c1 + [H]	113.4
C-H	CP(C)(=O)c1c[c]cc(C=O)c1 + [H]	113.1
C-H	CP(C)(=O)c1[c]c(C=O)ccc1 + [H]	112.5
C-H	CP(C)(=O)c1[c]ccc(C=O)c1 + [H]	111.9
C-H	[CH2]P(C)(=O)c1cccc(C=O)c1 + [H]	103.0
C-C	CP(C)(=O)c1c[c]ccc1 + [CH]=O	99.1
C-P	C[P](C)=O + O=Cc1c[c]ccc1	97.3
C-H	CP(C)(=O)c1cccc([C]=O)c1 + [H]	91.2
C-P	[CH3] + C[P](=O)c1cccc(C=O)c1	85.7

CP(C)(=O)c1cccc(CC#N)c1

bond	radicals formed	bond dissociation enthalpy (kcal/mol)
C-H	CP(C)(=O)c1c[c]cc(CC#N)c1 + [H]	112.9
C-H	CP(C)(=O)c1cc[c]c(CC#N)c1 + [H]	112.8
C-H	CP(C)(=O)c1[c]c(CC#N)ccc1 + [H]	112.3
C-H	CP(C)(=O)c1[c]ccc(CC#N)c1 + [H]	112.0
C-C	[CH2]c1cccc(P(C)(C)=O)c1 + [C]#N	107.9
C-H	[CH2]P(C)(=O)c1cccc(CC#N)c1 + [H]	103.0
C-P	C[P](C)=O + N#CCc1c[c]ccc1	97.7
C-C	CP(C)(=O)c1c[c]ccc1 + [CH2]C#N	95.6
C-P	[CH3] + C[P](=O)c1cccc(CC#N)c1	85.7
C-H	CP(C)(=O)c1cccc([CH]C#N)c1 + [H]	82.7